# Conformers, calculated (gas phase, atoms numbered as in the SMILES, hydrogens last, ±0.1 kcal/mol)

## O=C(c1ccncc1)[C@@H]1CCCCS1

conformer,shape,relative energy (kcal/mol)
1,O1-C2-C3-C4 0°; O1-C2-C9-C10 16°; C2 on C9 equatorial,0.00
2,O1-C2-C3-C4 17°; O1-C2-C9-C10 -121°; C2 on C9 equatorial,1.96
3,O1-C2-C3-C4 -7°; O1-C2-C9-C10 24°,2.82
4,O1-C2-C3-C4 -174°; O1-C2-C9-C10 11°,3.86

## O[C@@H]1CN1

conformer,shape,relative energy (kcal/mol)
1,H5-O1-C2-C3 64°,0.00
2,H5-O1-C2-C3 157°,0.96
3,H5-O1-C2-C3 -85°,1.82

## CC(C)(C)[C@@H](Sc1nn[nH]n1)S(C)(=O)=O

conformer,shape,relative energy (kcal/mol)
1,C1-C2-C5-S6 70°; C2-C5-S6-C7 -129°; C5-S6-C7-N8 -6°; C2-C5-S12-C13 -176°,0.00
2,C1-C2-C5-S6 -49°; C2-C5-S6-C7 -134°; C5-S6-C7-N8 -178°; C2-C5-S12-C13 -172°,0.71
3,C1-C2-C5-S6 68°; C2-C5-S6-C7 -152°; C5-S6-C7-N8 17°; C2-C5-S12-C13 91°,1.19
4,C1-C2-C5-S6 -73°; C2-C5-S6-C7 -162°; C5-S6-C7-N8 60°; C2-C5-S12-C13 -88°,2.24
5,C1-C2-C5-S6 -169°; C2-C5-S6-C7 -148°; C5-S6-C7-N8 37°; C2-C5-S12-C13 -61°,2.42

## CC[C@@H]1CC[C@@H](CN)C1

conformer,shape,relative energy (kcal/mol)
1,C1-C2-C3-C4 -62°; C5-C6-C7-N8 -64°; C6-C7-N8-H23 65°,0.00
2,C1-C2-C3-C4 -177°; C5-C6-C7-N8 -61°; C6-C7-N8-H23 58°,0.05
3,C1-C2-C3-C4 -176°; C5-C6-C7-N8 -175°; C6-C7-N8-H23 -64°,0.09
4,C1-C2-C3-C4 -176°; C5-C6-C7-N8 -178°; C6-C7-N8-H23 59°,0.14
5,C1-C2-C3-C4 -62°; C5-C6-C7-N8 -62°; C6-C7-N8-H23 59°,0.14

## CC[C@@H]1CC[C@H](CN)C1

conformer,shape,relative energy (kcal/mol)
1,C1-C2-C3-C4 -63°; C5-C6-C7-N8 177°; C6-C7-N8-H23 65°,0.00
2,C1-C2-C3-C4 -178°; C5-C6-C7-N8 177°; C6-C7-N8-H23 -177°,0.09
3,C1-C2-C3-C4 -64°; C5-C6-C7-N8 64°; C6-C7-N8-H23 179°,0.11
4,C1-C2-C3-C4 -63°; C5-C6-C7-N8 179°; C6-C7-N8-H23 58°,0.16
5,C1-C2-C3-C4 -63°; C5-C6-C7-N8 62°; C6-C7-N8-H23 58°,0.21

## C#C[C@@H](CC1CC1)N=O

conformer,shape,relative energy (kcal/mol)
1,C2-C3-C4-C5 -64°; C3-C4-C5-C6 -152°; C2-C3-N8-O9 134°,0.00
2,C2-C3-C4-C5 -177°; C3-C4-C5-C6 81°; C2-C3-N8-O9 124°,0.05
3,C2-C3-C4-C5 -176°; C3-C4-C5-C6 -156°; C2-C3-N8-O9 121°,0.05
4,C2-C3-C4-C5 -169°; C3-C4-C5-C6 149°; C2-C3-N8-O9 -116°,0.94
5,C2-C3-C4-C5 55°; C3-C4-C5-C6 -159°; C2-C3-N8-O9 127°,1.11